Enthalpies of homolysis (computed, gas phase, 298.15 K, ±0.02 eV)

COC(Cl)(C#N)CNc1nnc(C#N)c(C)n1

bond	radicals formed	enthalpy of homolysis (eV)
C-O	[CH3] + Cc1nc(NCC([O])(Cl)C#N)nnc1C#N	3.838
C-O	C[O] + Cc1nc(NC[C](Cl)C#N)nnc1C#N	3.452
C-Cl	CO[C](C#N)CNc1nnc(C#N)c(C)n1 + [Cl]	3.071
C-C	CO[C](Cl)CNc1nnc(C#N)c(C)n1 + [C]#N	4.758
C-C	CO[C](Cl)C#N + [CH2]Nc1nnc(C#N)c(C)n1	3.191
C-N	[CH2]C(Cl)(C#N)OC + Cc1nc([NH])nnc1C#N	3.911
C-N	COC(Cl)(C#N)C[NH] + Cc1n[c]nnc1C#N	4.944
C-C	COC(Cl)(C#N)CNc1nn[c]c(C)n1 + [C]#N	5.572
C-C	COC(Cl)(C#N)CNc1n[c]c(C#N)nn1 + [CH3]	4.442
C-H	[CH2]OC(Cl)(C#N)CNc1nnc(C#N)c(C)n1 + [H]	4.353
C-H	COC(Cl)(C#N)[CH]Nc1nnc(C#N)c(C)n1 + [H]	4.002
N-H	COC(Cl)(C#N)C[N]c1nnc(C#N)c(C)n1 + [H]	4.542
C-H	[CH2]c1nc(NCC(Cl)(C#N)OC)nnc1C#N + [H]	4.004

C=CCC(C)Cc1ccccc1

bond	radicals formed	enthalpy of homolysis (eV)
C-C	[CH]=C + [CH2]C(C)Cc1ccccc1	4.370
C-C	[CH2]C=C + C[CH]Cc1ccccc1	3.223
C-C	C=CC[CH]Cc1ccccc1 + [CH3]	3.863
C-C	C=CC[CH]C + [CH2]c1ccccc1	3.336
C-C	[CH2]C(C)CC=C + [c]1ccccc1	4.482
C-H	[CH]=CCC(C)Cc1ccccc1 + [H]	4.819
C-H	C=[C]CC(C)Cc1ccccc1 + [H]	4.652
C-H	C=C[CH]C(C)Cc1ccccc1 + [H]	3.734
C-H	C=CC[C](C)Cc1ccccc1 + [H]	4.207
C-H	[CH2]C(CC=C)Cc1ccccc1 + [H]	4.409
C-H	C=CCC(C)[CH]c1ccccc1 + [H]	3.840
C-H	C=CCC(C)Cc1[c]cccc1 + [H]	4.873
C-H	C=CCC(C)Cc1c[c]ccc1 + [H]	4.874
C-H	C=CCC(C)Cc1cc[c]cc1 + [H]	4.894

COC(=O)CC(C)NC(C)=O

bond	radicals formed	enthalpy of homolysis (eV)
C-O	[CH3] + CC(=O)NC(C)CC([O])=O	3.838
C-O	C[O] + CC(=O)NC(C)C[C]=O	4.374
C-C	CO[C]=O + [CH2]C(C)NC(C)=O	4.153
C-C	[CH2]C(=O)OC + C[CH]NC(C)=O	3.538
C-C	COC(=O)C[CH]NC(C)=O + [CH3]	3.636
C-N	C[CH]CC(=O)OC + CC([NH])=O	4.227
C-N	COC(=O)CC(C)[NH] + C[C]=O	4.241
C-C	COC(=O)CC(C)N[C]=O + [CH3]	3.833
C-H	[CH2]OC(=O)CC(C)NC(C)=O + [H]	4.322
C-H	COC(=O)[CH]C(C)NC(C)=O + [H]	4.150
C-H	COC(=O)C[C](C)NC(C)=O + [H]	4.113
C-H	[CH2]C(CC(=O)OC)NC(C)=O + [H]	4.446
N-H	COC(=O)CC(C)[N]C(C)=O + [H]	4.760
C-H	[CH2]C(=O)NC(C)CC(=O)OC + [H]	4.272